Geometry and vibrations, calculated (gas phase, Å, at the energy minimum):

NS(=O)(=O)c1ccc(Nc2nc(CO)co2)c2[nH]cnc12, C11H11N5O4S:

Frequencies (harmonic, cm-1): 17, 35, 56, 66, 89, 103, 123, 166, 179, 211, 218, 232, 259, 276, 290, 303, 350, 366, 388, 413, 446, 450, 466, 493, 536, 572, 582, 603, 616, 626, 634, 645, 706, 742, 749, 758, 781, 789, 803, 818, 842, 891, 898, 943, 953, 965, 987, 1008, 1042, 1072, 1082, 1122, 1137, 1146, 1179, 1200, 1210, 1232, 1243, 1268, 1279, 1306, 1339, 1355, 1378, 1389, 1412, 1424, 1429, 1468, 1506, 1525, 1543, 1590, 1608, 1636, 1650, 1664, 1688, 3038, 3112, 3174, 3213, 3259, 3307, 3419, 3463, 3608, 3633, 3836
Zero-point energy: 620 kJ/mol
Entropy at 298.15 K (vibrations below 60 cm^-1 counted as 60): 572.2 J/(mol K)
Rotational constants (GHz): 0.758, 0.137, 0.120

32
NS(=O)(=O)c1ccc(Nc2nc(CO)co2)c2[nH]cnc12 C11H11N5O4S
N -2.2183 -3.9279 -2.5253
S -1.1116 -4.4077 -1.4296
O -1.8308 -4.8476 -0.2827
O -0.1892 -5.2625 -2.1033
C -0.2355 -2.9504 -0.9660
C 1.1350 -2.9740 -0.7997
C 1.8224 -1.8422 -0.3478
C 1.1767 -0.6458 -0.0529
N 1.9808 0.4299 0.3559
C 1.6407 1.6315 0.8815
N 0.4804 2.1688 1.0881
C 0.7767 3.4237 1.6312
C -0.3020 4.3766 2.0047
O -1.1137 4.7340 0.8981
C 2.1125 3.5581 1.7154
O 2.6920 2.3984 1.2364
C -0.2127 -0.6214 -0.2334
N -1.1765 0.3500 -0.0912
C -2.3565 -0.2146 -0.4413
N -2.2557 -1.4687 -0.8138
C -0.9114 -1.7569 -0.6861
H -1.7861 -3.6801 -3.4045
H -2.7903 -3.1774 -2.1461
H 1.6769 -3.8820 -1.0207
H 2.8962 -1.8977 -0.2233
H 2.9701 0.2501 0.3543
H 0.1398 5.2555 2.4802
H -0.9756 3.9079 2.7192
H -0.5524 5.1434 0.2363
H 2.7794 4.3216 2.0655
H -0.9837 1.2648 0.3108
H -3.2776 0.3424 -0.4100

NS(=O)(=O)c1ccc(O)cc1, C6H7NO3S:

Frequencies (harmonic, cm-1): 22, 88, 147, 177, 214, 292, 364, 365, 375, 412, 418, 465, 494, 535, 563, 613, 643, 682, 728, 825, 838, 852, 893, 966, 986, 1032, 1093, 1120, 1126, 1187, 1196, 1205, 1301, 1327, 1361, 1411, 1466, 1541, 1590, 1642, 1655, 3175, 3205, 3214, 3218, 3539, 3655, 3839
Zero-point energy: 347 kJ/mol
Entropy at 298.15 K (vibrations below 60 cm^-1 counted as 60): 413.9 J/(mol K)
Rotational constants (GHz): 2.635, 0.566, 0.514

18
NS(=O)(=O)c1ccc(O)cc1 C6H7NO3S
N 2.0251 2.1404 -0.4063
S 0.5378 2.1717 0.3006
O -0.3011 2.9742 -0.5312
O 0.7403 2.4596 1.6846
C -0.0259 0.5145 0.1802
C -0.8030 0.1330 -0.9057
C -1.2392 -1.1808 -1.0073
C -0.8945 -2.1014 -0.0217
O -1.2909 -3.3997 -0.0685
C -0.1237 -1.7136 1.0721
C 0.3090 -0.4024 1.1737
H 2.0486 2.7291 -1.2258
H 2.7485 2.3667 0.2604
H -1.0728 0.8637 -1.6539
H -1.8506 -1.4878 -1.8462
H -1.8153 -3.5430 -0.8595
H 0.1159 -2.4444 1.8301
H 0.8916 -0.0799 2.0244

NS(=O)(=O)c1ccc(S(=O)(=O)c2cnccn2)nn1, C8H7N5O4S2:

Frequencies (harmonic, cm-1): 17, 31, 34, 46, 73, 119, 145, 175, 191, 206, 244, 284, 299, 331, 335, 369, 373, 402, 406, 442, 468, 501, 513, 553, 575, 593, 613, 641, 642, 670, 764, 780, 786, 808, 871, 873, 906, 973, 1002, 1017, 1033, 1058, 1060, 1081, 1097, 1137, 1154, 1173, 1181, 1187, 1200, 1222, 1226, 1316, 1352, 1397, 1426, 1429, 1435, 1491, 1575, 1588, 1594, 1600, 1612, 3186, 3202, 3217, 3218, 3229, 3534, 3650
Zero-point energy: 448 kJ/mol
Entropy at 298.15 K (vibrations below 60 cm^-1 counted as 60): 549.1 J/(mol K)
Rotational constants (GHz): 0.676, 0.170, 0.154

26
NS(=O)(=O)c1ccc(S(=O)(=O)c2cnccn2)nn1 C8H7N5O4S2
N -1.4298 2.9817 -2.9883
S -2.5348 1.8255 -2.7487
O -3.6276 2.4102 -2.0481
O -2.7027 1.1301 -3.9759
C -1.7966 0.6568 -1.6167
C -2.6043 -0.0406 -0.7198
C -1.9667 -0.9601 0.0836
C -0.5935 -1.0857 -0.1078
S 0.3323 -2.2819 0.8414
O 0.9505 -3.2085 -0.0509
O -0.5413 -2.7236 1.8818
C 1.6202 -1.2752 1.5352
C 2.9525 -1.5826 1.2999
N 3.9240 -0.8524 1.8546
C 3.5308 0.1694 2.6113
C 2.1857 0.4767 2.8182
N 1.2141 -0.2530 2.2793
N 0.1318 -0.3836 -0.9647
N -0.4830 0.5099 -1.7339
H -0.5737 2.6314 -3.3959
H -1.2826 3.5679 -2.1798
H -3.6635 0.1615 -0.6639
H -2.4704 -1.5532 0.8320
H 3.2297 -2.4117 0.6657
H 4.3072 0.7700 3.0652
H 1.8918 1.3207 3.4265